# Proton affinities, computed (gas phase, 298.15 K, ±0.5 kcal/mol)

## O=C(F)C=CCO

ion formed       atom  proton affinity (kcal/mol)
OCC=CC(=[OH+])F  O     187.0

## O=CC(=O)C=CCO

ion formed         atom  proton affinity (kcal/mol)
O=CC(=[OH+])C=CCO  O     198.1
O=C(C=[OH+])C=CCO  O     187.2

## O=CC=CC(O)B(O)O

ion formed            atom  proton affinity (kcal/mol)
OB(O)C(O)C=CC=[OH+]   O     203.2
O=CC=CC([OH2+])B(O)O  O     193.3
O=CC=CC(O)B(O)[OH2+]  O     189.5

## O=CC=CC(O)CCO

ion formed          atom  proton affinity (kcal/mol)
O=CC=CC(O)CC[OH2+]  O     204.3
O=CC=CC([OH2+])CCO  O     199.6

## O=CC=CC(O)CO

ion formed         atom  proton affinity (kcal/mol)
OCC(O)C=CC=[OH+]   O     207.1
O=CC=CC(O)C[OH2+]  O     187.2

## O=CC=CC(O)[N+](=O)[O-]

ion formed                  atom  proton affinity (kcal/mol)
O=[N+]([O-])C(O)C=CC=[OH+]  O     188.5